Conformers, calculated (gas phase, atoms numbered as in the SMILES, hydrogens last, ±0.1 kcal/mol)

C(=N/c1nn[nH]n1)/c1ccccc1:

conformer: shape, ΔE (kcal/mol)
1: C1-N2-C3-N4 112°; N2-C1-C8-C9 -31°, 0.00
2: C1-N2-C3-N4 62°; N2-C1-C8-C9 -152°, 0.01

COCCCCc1ccc([N+](=O)[O-])cc1:

1: C1-O2-C3-C4 -179°; O2-C3-C4-C5 -73°; C3-C4-C5-C6 71°; C4-C5-C6-C7 63°; C5-C6-C7-C8 -100°, 0.00
2: C1-O2-C3-C4 179°; O2-C3-C4-C5 -62°; C3-C4-C5-C6 178°; C4-C5-C6-C7 63°; C5-C6-C7-C8 -105°, 0.05
3: C1-O2-C3-C4 -178°; O2-C3-C4-C5 62°; C3-C4-C5-C6 178°; C4-C5-C6-C7 62°; C5-C6-C7-C8 -108°, 0.27
4: C1-O2-C3-C4 179°; O2-C3-C4-C5 53°; C3-C4-C5-C6 59°; C4-C5-C6-C7 60°; C5-C6-C7-C8 -115°, 0.29
5: C1-O2-C3-C4 178°; O2-C3-C4-C5 55°; C3-C4-C5-C6 58°; C4-C5-C6-C7 176°; C5-C6-C7-C8 81°, 0.33

C=C[C@H](S/C=C/CC)c1ccccc1:

1: C1-C2-C3-S4 -113°; C2-C3-S4-C5 62°; C3-S4-C5-C6 137°; C5-C6-C7-C8 121°; C2-C3-C9-C10 64°, 0.00
2: C1-C2-C3-S4 -112°; C2-C3-S4-C5 62°; C3-S4-C5-C6 141°; C5-C6-C7-C8 3°; C2-C3-C9-C10 62°, 0.06
3: C1-C2-C3-S4 126°; C2-C3-S4-C5 174°; C3-S4-C5-C6 -133°; C5-C6-C7-C8 -122°; C2-C3-C9-C10 -108°, 0.23
4: C1-C2-C3-S4 -113°; C2-C3-S4-C5 61°; C3-S4-C5-C6 -141°; C5-C6-C7-C8 -123°; C2-C3-C9-C10 59°, 0.42
5: C1-C2-C3-S4 -122°; C2-C3-S4-C5 -72°; C3-S4-C5-C6 132°; C5-C6-C7-C8 -115°; C2-C3-C9-C10 -170°, 0.92

C=C[C@H](S/C=C\CC)c1ccccc1:

1: C1-C2-C3-S4 -8°; C2-C3-S4-C5 -70°; C3-S4-C5-C6 -118°; C5-C6-C7-C8 114°; C2-C3-C9-C10 -146°, 0.00
2: C1-C2-C3-S4 -116°; C2-C3-S4-C5 62°; C3-S4-C5-C6 -177°; C5-C6-C7-C8 -105°; C2-C3-C9-C10 -118°, 0.01
3: C1-C2-C3-S4 -115°; C2-C3-S4-C5 62°; C3-S4-C5-C6 -170°; C5-C6-C7-C8 116°; C2-C3-C9-C10 -115°, 0.08
4: C1-C2-C3-S4 -111°; C2-C3-S4-C5 -177°; C3-S4-C5-C6 -149°; C5-C6-C7-C8 -97°; C2-C3-C9-C10 -115°, 0.12
5: C1-C2-C3-S4 -111°; C2-C3-S4-C5 -176°; C3-S4-C5-C6 -179°; C5-C6-C7-C8 -119°; C2-C3-C9-C10 66°, 0.45

CO[C@]1(NC(C)=O)CCc2nn[nH]c2C1:

1: C1-O2-C3-N4 -75°; O2-C3-N4-C5 -176°; C3-N4-C5-C6 168°, 0.00
2: C1-O2-C3-N4 71°; O2-C3-N4-C5 176°; C3-N4-C5-C6 -174°, 0.06
3: C1-O2-C3-N4 57°; O2-C3-N4-C5 63°; C3-N4-C5-C6 -171°, 0.21
4: C1-O2-C3-N4 -56°; O2-C3-N4-C5 -67°; C3-N4-C5-C6 -175°, 1.18
5: C1-O2-C3-N4 65°; O2-C3-N4-C5 -88°; C3-N4-C5-C6 180°, 1.22

FC(F)(F)O[C@H]1C[C@H](C(F)(F)F)CS[C@@H]1CSc1cnon1:

1: F1-C2-O5-C6 58°; C2-O5-C6-C7 129°; C7-C8-C9-F10 -61°; S14-C15-C16-S17 163°; C15-C16-S17-C18 99°; O5 on C6 axial; C9 on C8 equatorial; C16 on C15 axial, 0.00
2: F1-C2-O5-C6 178°; C2-O5-C6-C7 132°; C7-C8-C9-F10 59°; S14-C15-C16-S17 76°; C15-C16-S17-C18 75°; O5 on C6 axial; C9 on C8 equatorial; C16 on C15 axial, 0.58
3: F1-C2-O5-C6 177°; C2-O5-C6-C7 129°; C7-C8-C9-F10 59°; S14-C15-C16-S17 61°; C15-C16-S17-C18 -98°; O5 on C6 axial; C9 on C8 equatorial; C16 on C15 axial, 0.86
4: F1-C2-O5-C6 63°; C2-O5-C6-C7 108°; C7-C8-C9-F10 64°; S14-C15-C16-S17 61°; C15-C16-S17-C18 169°; O5 on C6 equatorial; C9 on C8 axial; C16 on C15 equatorial, 2.74
5: F1-C2-O5-C6 -178°; C2-O5-C6-C7 111°; C7-C8-C9-F10 64°; S14-C15-C16-S17 160°; C15-C16-S17-C18 -74°; O5 on C6 equatorial; C9 on C8 axial; C16 on C15 equatorial, 2.97